## Conformers, computed (gas phase, atoms numbered as in the SMILES, hydrogens last, ±0.1 kcal/mol)

### N[C@]12SCCC[C@]1(C(F)(F)F)CO[C@@H]2C=O

{"conformer": "1", "shape": "H17-N1-C2-S3 -163°; C6-C7-C8-F9 -173°; O13-C14-C15-O16 168°; N1 on C2 axial; C14 on C2 equatorial; C8 on C7 axial; C12 on C7 equatorial", "energy_above_the_lowest_kcal_per_mol": 0.00}
{"conformer": "2", "shape": "H17-N1-C2-S3 -157°; C6-C7-C8-F9 62°; O13-C14-C15-O16 -14°; N1 on C2 axial; C14 on C2 equatorial; C8 on C7 axial; C12 on C7 equatorial", "energy_above_the_lowest_kcal_per_mol": 0.24}
{"conformer": "3", "shape": "H17-N1-C2-S3 57°; C6-C7-C8-F9 -64°; O13-C14-C15-O16 -161°; N1 on C2 axial; C14 on C2 equatorial; C8 on C7 axial; C12 on C7 equatorial; hydrogen bond N1-H···O16 2.28 Å", "energy_above_the_lowest_kcal_per_mol": 0.35}
{"conformer": "4", "shape": "H17-N1-C2-S3 64°; C6-C7-C8-F9 -60°; O13-C14-C15-O16 2°; N1 on C2 axial; C14 on C2 equatorial; C8 on C7 axial; C12 on C7 equatorial", "energy_above_the_lowest_kcal_per_mol": 2.93}
{"conformer": "5", "shape": "H17-N1-C2-S3 -149°; C6-C7-C8-F9 176°; O13-C14-C15-O16 -14°", "energy_above_the_lowest_kcal_per_mol": 3.12}

### N[C@]12SCCC[C@@]1(C(F)(F)F)CO[C@H]2C=O

{"conformer": "1", "shape": "H17-N1-C2-S3 -56°; C6-C7-C8-F9 -57°; O13-C14-C15-O16 -173°; N1 on C2 axial; C14 on C2 equatorial; C8 on C7 equatorial; C12 on C7 axial", "energy_above_the_lowest_kcal_per_mol": 0.00}
{"conformer": "2", "shape": "H17-N1-C2-S3 -62°; C6-C7-C8-F9 165°; O13-C14-C15-O16 -156°; N1 on C2 equatorial; C14 on C2 axial; C8 on C7 axial; C12 on C7 equatorial", "energy_above_the_lowest_kcal_per_mol": 1.30}
{"conformer": "3", "shape": "H17-N1-C2-S3 62°; C6-C7-C8-F9 163°; O13-C14-C15-O16 23°; N1 on C2 equatorial; C14 on C2 axial; C8 on C7 axial; C12 on C7 equatorial", "energy_above_the_lowest_kcal_per_mol": 1.56}
{"conformer": "4", "shape": "H17-N1-C2-S3 -68°; C6-C7-C8-F9 -179°; O13-C14-C15-O16 -170°", "energy_above_the_lowest_kcal_per_mol": 1.78}
{"conformer": "5", "shape": "H17-N1-C2-S3 -162°; C6-C7-C8-F9 70°; O13-C14-C15-O16 -164°", "energy_above_the_lowest_kcal_per_mol": 2.44}